Geometry (computed, isolated molecules, Å, at the energy minimum)

CS(=O)(=O)[C@H]1S[C@H](N)C[C@@]1(C(=O)O)C(=O)[C@H](O)Cc1cnn[nH]1, C11H16N4O6S2

39
C11H16N4O6S2
C 2.840 -0.847 -2.346
S 2.280 -1.680 -0.901
O 2.537 -0.819 0.229
O 2.807 -3.009 -0.897
C 0.507 -1.835 -1.135
S -0.087 -3.109 0.020
C -1.755 -2.428 -0.151
N -2.270 -2.742 -1.475
C -1.553 -0.930 -0.031
C -0.397 -0.561 -0.984
C -0.991 -0.173 -2.345
O -2.034 0.406 -2.473
O -0.203 -0.495 -3.384
C 0.359 0.723 -0.535
O 0.758 1.491 -1.381
C 0.547 1.120 0.932
O 0.554 0.055 1.856
C -0.566 2.090 1.329
C -0.323 2.717 2.659
C -0.401 4.011 3.110
N -0.096 4.038 4.436
N 0.170 2.826 4.830
N 0.027 2.025 3.766
H 2.339 0.114 -2.432
H 2.644 -1.478 -3.207
H 3.910 -0.716 -2.198
H 0.409 -2.220 -2.146
H -2.343 -2.822 0.682
H -3.181 -2.319 -1.610
H -2.363 -3.742 -1.597
H -2.447 -0.374 -0.314
H -1.283 -0.700 0.993
H -0.644 -0.152 -4.171
H 1.501 1.652 0.945
H 1.314 -0.499 1.629
H -0.631 2.876 0.578
H -1.519 1.557 1.332
H -0.654 4.906 2.570
H 0.241 1.043 3.818

Rotational constants (GHz): 0.363, 0.151, 0.142

CS(=O)(=O)[C@H]1S[C@H](N)CC[C@H]1C(F)(F)F, C7H12F3NO2S2

27
C7H12F3NO2S2
C 2.059 0.686 2.418
S 0.376 0.563 1.893
O -0.347 1.624 2.526
O -0.052 -0.798 2.062
C 0.468 0.930 0.122
S 1.620 -0.186 -0.714
C 0.610 -1.732 -0.861
N 1.336 -2.697 -1.638
C -0.732 -1.430 -1.497
C -1.562 -0.415 -0.721
C -0.874 0.947 -0.629
C -1.858 2.016 -0.179
F -1.247 3.172 0.100
F -2.589 1.665 0.873
F -2.719 2.263 -1.183
H 2.443 1.669 2.156
H 2.008 0.585 3.500
H 2.651 -0.107 1.977
H 0.919 1.923 0.079
H 0.472 -2.113 0.149
H 1.542 -2.348 -2.565
H 2.206 -2.961 -1.196
H -1.277 -2.373 -1.567
H -0.562 -1.073 -2.517
H -2.518 -0.279 -1.227
H -1.772 -0.790 0.280
H -0.600 1.260 -1.641

Rotational constants (GHz): 0.648, 0.452, 0.328

CS(=O)(=O)[C@H]1S[C@H](N)CC[C@@H]1C(F)(F)F, C7H12F3NO2S2

27
C7H12F3NO2S2
C 2.025 -2.626 -0.726
S 1.392 -1.081 -1.298
O 2.280 -0.038 -0.867
O 1.082 -1.212 -2.694
C -0.182 -0.918 -0.421
S 0.045 -0.858 1.365
C 0.555 0.901 1.625
N 0.620 1.168 3.036
C -0.428 1.833 0.949
C -0.503 1.636 -0.563
C -0.961 0.252 -1.038
C -2.456 0.045 -0.887
F -2.892 0.101 0.375
F -2.830 -1.146 -1.376
F -3.125 0.978 -1.574
H 1.337 -3.418 -1.008
H 2.974 -2.747 -1.243
H 2.171 -2.579 0.348
H -0.701 -1.854 -0.636
H 1.547 1.011 1.193
H -0.273 1.004 3.483
H 1.316 0.598 3.496
H -0.094 2.852 1.151
H -1.408 1.711 1.412
H 0.486 1.811 -0.987
H -1.170 2.380 -0.995
H -0.805 0.196 -2.118

Rotational constants (GHz): 0.591, 0.465, 0.334

CS(=O)(=O)[C@H]1S[C@@H](N)CC[C@H]1C(F)(F)F, C7H12F3NO2S2

27
C7H12F3NO2S2
C 0.746 1.851 2.412
S -0.378 1.528 1.088
O -0.862 2.792 0.623
O -1.313 0.529 1.533
C 0.667 0.835 -0.228
S 1.873 -0.373 0.373
C 0.897 -1.956 0.448
N 0.059 -2.151 1.595
C 0.128 -2.158 -0.850
C -0.837 -1.028 -1.185
C -0.091 0.282 -1.446
C -0.990 1.285 -2.150
F -0.393 2.470 -2.298
F -1.270 0.832 -3.385
F -2.154 1.476 -1.536
H 1.565 2.466 2.048
H 0.147 2.412 3.127
H 1.107 0.923 2.839
H 1.262 1.696 -0.539
H 1.711 -2.681 0.492
H 0.603 -2.146 2.446
H -0.640 -1.422 1.674
H -0.424 -3.092 -0.753
H 0.844 -2.271 -1.666
H -1.384 -1.293 -2.089
H -1.572 -0.888 -0.393
H 0.697 0.082 -2.178

Rotational constants (GHz): 0.657, 0.477, 0.355

CS(=O)(=O)[C@H]1S[C@H]2CCCCC[C@H]2C[C@H]1N, C11H21NO2S2

37
C11H21NO2S2
C 2.859 2.696 2.020
S 2.136 1.213 1.382
O 3.205 0.314 1.064
O 1.109 0.791 2.300
C 1.342 1.777 -0.166
S 1.546 0.627 -1.527
C 0.258 -0.616 -1.202
C 0.632 -1.660 -0.142
C 0.206 -3.065 -0.567
C -1.298 -3.319 -0.614
C -2.125 -2.318 -1.423
C -2.238 -0.950 -0.748
C -1.103 0.055 -1.006
C -1.097 1.068 0.139
C -0.115 2.229 0.010
N -0.206 3.186 1.115
H 2.085 3.452 2.107
H 3.263 2.423 2.992
H 3.657 3.010 1.353
H 1.943 2.643 -0.450
H 0.245 -1.121 -2.172
H 1.712 -1.649 0.001
H 0.194 -1.397 0.824
H 0.656 -3.789 0.115
H 0.635 -3.265 -1.554
H -1.690 -3.325 0.408
H -1.462 -4.322 -1.012
H -3.130 -2.728 -1.534
H -1.726 -2.220 -2.437
H -2.323 -1.115 0.330
H -3.170 -0.466 -1.049
H -1.318 0.589 -1.937
H -0.898 0.551 1.080
H -2.099 1.498 0.222
H -0.339 2.775 -0.910
H -0.310 2.676 1.985
H -1.036 3.752 1.003

Rotational constants (GHz): 0.767, 0.320, 0.286

CS(=O)(=O)[C@H]1S[C@H]2CCCCC[C@@H]2C[C@@H]1N, C11H21NO2S2

37
C11H21NO2S2
C 2.462 -3.210 -1.184
S 1.758 -2.336 -2.548
O 0.759 -3.169 -3.145
O 2.843 -1.846 -3.354
C 0.922 -0.915 -1.816
S -0.424 -1.587 -0.802
C -1.071 -0.060 -0.057
C -2.238 -0.505 0.828
C -3.167 0.649 1.211
C -2.768 1.418 2.472
C -1.266 1.637 2.656
C -0.489 1.970 1.381
C 0.031 0.738 0.630
C 1.081 1.163 -0.390
C 1.866 0.037 -1.053
N 2.902 0.653 -1.866
H 1.675 -3.504 -0.495
H 2.928 -4.084 -1.634
H 3.212 -2.592 -0.699
H 0.513 -0.408 -2.697
H -1.481 0.544 -0.874
H -2.812 -1.247 0.269
H -1.855 -1.013 1.717
H -4.177 0.262 1.351
H -3.228 1.334 0.362
H -3.147 0.890 3.350
H -3.274 2.385 2.457
H -1.127 2.436 3.385
H -0.817 0.746 3.104
H 0.382 2.572 1.648
H -1.092 2.591 0.710
H 0.507 0.079 1.366
H 0.595 1.758 -1.174
H 1.816 1.813 0.086
H 2.349 -0.544 -0.261
H 3.336 -0.024 -2.480
H 2.496 1.368 -2.457

Rotational constants (GHz): 0.953, 0.246, 0.212